# Bond lengths and angles of O=C(Oc1cn[nH]c1)[C@]12CCCO[C@@H]1C2 (calculated, isolated molecules, atoms numbered as in the SMILES, hydrogens last)

bond	length (Å)
O1=C2	1.207
C2-O3	1.352
O3-C4	1.373
C4:C5	1.405
C5:N6	1.328
N6:N7	1.340
N7:C8	1.355
C2-C9	1.491
C9-C10	1.517
C10-C11	1.576
C11-C12	1.558
C12-O13	1.465
O13-C14	1.384
C14-C15	1.480
C8:C4	1.379
C14-C9	1.511
C15-C9	1.546

angle	value (degrees)
O1-C2-O3	122.8
O1-C2-C9	123.5
O3-C2-C9	113.7
C2-O3-C4	119.9
O3-C4-C5	121.4
O3-C4-C8	132.6
C5-C4-C8	106.1
C4-C5-N6	110.8
C5-N6-N7	104.5
N6-N7-C8	114.1
N7-C8-C4	104.5
C2-C9-C10	110.7
C2-C9-C14	117.7
C2-C9-C15	112.7